# Conformers, computed (gas phase, atoms numbered as in the SMILES, hydrogens last, ±0.1 kcal/mol)

## C=C[C@@H](S/C=C/CC#N)C(=C)C

conformer,shape,energy above the lowest (kcal/mol)
1,C1-C2-C3-S4 117°; C2-C3-S4-C5 -180°; C3-S4-C5-C6 -168°; C5-C6-C7-C8 -3°; C2-C3-C10-C11 129°,0.00
2,C1-C2-C3-S4 0°; C2-C3-S4-C5 71°; C3-S4-C5-C6 171°; C5-C6-C7-C8 1°; C2-C3-C10-C11 -22°,0.06
3,C1-C2-C3-S4 115°; C2-C3-S4-C5 -64°; C3-S4-C5-C6 163°; C5-C6-C7-C8 3°; C2-C3-C10-C11 0°,0.27
4,C1-C2-C3-S4 112°; C2-C3-S4-C5 171°; C3-S4-C5-C6 -145°; C5-C6-C7-C8 -124°; C2-C3-C10-C11 124°,0.79
5,C1-C2-C3-S4 0°; C2-C3-S4-C5 73°; C3-S4-C5-C6 169°; C5-C6-C7-C8 122°; C2-C3-C10-C11 -20°,0.98

## C=C[C@@H](S/C=C\CC#N)C(F)F

conformer,shape,energy above the lowest (kcal/mol)
1,C1-C2-C3-S4 115°; C2-C3-S4-C5 -71°; C3-S4-C5-C6 -151°; C5-C6-C7-C8 142°; C2-C3-C10-F11 60°,0.00
2,C1-C2-C3-S4 103°; C2-C3-S4-C5 50°; C3-S4-C5-C6 -100°; C5-C6-C7-C8 120°; C2-C3-C10-F11 -57°,0.28
3,C1-C2-C3-S4 112°; C2-C3-S4-C5 -75°; C3-S4-C5-C6 151°; C5-C6-C7-C8 -146°; C2-C3-C10-F11 60°,0.41
4,C1-C2-C3-S4 110°; C2-C3-S4-C5 -76°; C3-S4-C5-C6 134°; C5-C6-C7-C8 -137°; C2-C3-C10-F11 -58°,0.43
5,C1-C2-C3-S4 114°; C2-C3-S4-C5 -72°; C3-S4-C5-C6 149°; C5-C6-C7-C8 111°; C2-C3-C10-F11 -57°,0.69

## C=C[C@@H](S/C=C/CC#N)[C@H]1CO1

conformer,shape,energy above the lowest (kcal/mol)
1,C1-C2-C3-S4 114°; C2-C3-S4-C5 -61°; C3-S4-C5-C6 177°; C5-C6-C7-C8 0°; C2-C3-C10-C11 93°,0.00
2,C1-C2-C3-S4 115°; C2-C3-S4-C5 -175°; C3-S4-C5-C6 150°; C5-C6-C7-C8 124°; C2-C3-C10-C11 90°,0.37
3,C1-C2-C3-S4 -2°; C2-C3-S4-C5 -74°; C3-S4-C5-C6 155°; C5-C6-C7-C8 2°; C2-C3-C10-C11 -36°,0.58
4,C1-C2-C3-S4 13°; C2-C3-S4-C5 67°; C3-S4-C5-C6 142°; C5-C6-C7-C8 120°; C2-C3-C10-C11 -30°,0.59
5,C1-C2-C3-S4 12°; C2-C3-S4-C5 66°; C3-S4-C5-C6 150°; C5-C6-C7-C8 -116°; C2-C3-C10-C11 -29°,0.97

## C=C[C@@H](S/C=C\CC#N)[C@@H]1CO1

conformer,shape,energy above the lowest (kcal/mol)
1,C1-C2-C3-S4 -126°; C2-C3-S4-C5 60°; C3-S4-C5-C6 147°; C5-C6-C7-C8 -137°; C2-C3-C10-C11 144°,0.00
2,C1-C2-C3-S4 113°; C2-C3-S4-C5 63°; C3-S4-C5-C6 -152°; C5-C6-C7-C8 145°; C2-C3-C10-C11 30°,0.29
3,C1-C2-C3-S4 -126°; C2-C3-S4-C5 59°; C3-S4-C5-C6 152°; C5-C6-C7-C8 107°; C2-C3-C10-C11 143°,0.47
4,C1-C2-C3-S4 -126°; C2-C3-S4-C5 64°; C3-S4-C5-C6 121°; C5-C6-C7-C8 -104°; C2-C3-C10-C11 146°,0.53
5,C1-C2-C3-S4 114°; C2-C3-S4-C5 -67°; C3-S4-C5-C6 159°; C5-C6-C7-C8 -147°; C2-C3-C10-C11 29°,0.73

## C=C[C@@H](S/C=C\CC#N)[C@H]1CO1

conformer,shape,energy above the lowest (kcal/mol)
1,C1-C2-C3-S4 -122°; C2-C3-S4-C5 -162°; C3-S4-C5-C6 157°; C5-C6-C7-C8 -142°; C2-C3-C10-C11 90°,0.00
2,C1-C2-C3-S4 113°; C2-C3-S4-C5 175°; C3-S4-C5-C6 -157°; C5-C6-C7-C8 140°; C2-C3-C10-C11 87°,0.11
3,C1-C2-C3-S4 111°; C2-C3-S4-C5 174°; C3-S4-C5-C6 -163°; C5-C6-C7-C8 146°; C2-C3-C10-C11 86°,0.11
4,C1-C2-C3-S4 117°; C2-C3-S4-C5 -177°; C3-S4-C5-C6 159°; C5-C6-C7-C8 106°; C2-C3-C10-C11 88°,0.37
5,C1-C2-C3-S4 -123°; C2-C3-S4-C5 61°; C3-S4-C5-C6 146°; C5-C6-C7-C8 108°; C2-C3-C10-C11 89°,0.49

## C=C[C@@H](S/C=C/CC#N)N(C)C

conformer,shape,energy above the lowest (kcal/mol)
1,C1-C2-C3-S4 -142°; C2-C3-S4-C5 48°; C3-S4-C5-C6 155°; C5-C6-C7-C8 123°; C2-C3-N10-C11 -74°,0.00
2,C1-C2-C3-S4 -143°; C2-C3-S4-C5 48°; C3-S4-C5-C6 153°; C5-C6-C7-C8 119°; C2-C3-N10-C11 -74°,0.00
3,C1-C2-C3-S4 3°; C2-C3-S4-C5 -80°; C3-S4-C5-C6 157°; C5-C6-C7-C8 3°; C2-C3-N10-C11 164°,0.12
4,C1-C2-C3-S4 -142°; C2-C3-S4-C5 -77°; C3-S4-C5-C6 145°; C5-C6-C7-C8 4°; C2-C3-N10-C11 161°,0.63
5,C1-C2-C3-S4 110°; C2-C3-S4-C5 67°; C3-S4-C5-C6 -156°; C5-C6-C7-C8 -4°; C2-C3-N10-C11 51°,0.80